Calculated positions (Å), relaxed molecules. Atoms in the order of the SMILES, hydrogens last

Positions:
O1 1.832 2.033 1.875
B2 1.063 1.477 0.889
O3 -0.043 2.165 0.493
C4 1.421 0.109 0.192
C5 0.359 -0.461 -0.744
C6 -0.956 -0.804 -0.075
Br7 -0.683 -2.187 1.295
C8 -1.991 -1.378 -1.017
Cl9 -2.506 -0.141 -2.202
H10 2.586 1.497 2.116
H11 -0.138 2.993 0.971
H12 1.687 -0.632 0.951
H13 2.338 0.272 -0.384
H14 0.125 0.272 -1.519
H15 0.734 -1.356 -1.245
H16 -1.361 0.047 0.465
H17 -1.588 -2.217 -1.577
H18 -2.882 -1.687 -0.481

SMILES: OB(O)CC[C@H](Br)CCl

---

Positions:
C1 -2.919 -3.416 1.079
C2 -1.605 -2.842 0.611
O3 -0.680 -3.566 0.305
C4 -1.469 -1.355 0.523
C5 -2.515 -0.493 0.850
C6 -2.333 0.882 0.752
C7 -1.116 1.397 0.329
C8 -0.054 0.548 -0.001
C9 1.244 1.095 -0.449
C10 1.767 2.258 0.123
C11 2.988 2.774 -0.289
C12 3.684 2.112 -1.284
F13 4.865 2.604 -1.687
C14 3.202 0.959 -1.876
C15 1.979 0.456 -1.452
C16 -0.247 -0.828 0.103
H17 -3.169 -3.043 2.072
H18 -3.722 -3.123 0.404
H19 -2.838 -4.498 1.104
H20 -3.467 -0.884 1.176
H21 -3.145 1.552 0.995
H22 -0.992 2.468 0.232
H23 1.226 2.753 0.917
H24 3.405 3.666 0.155
H25 3.774 0.477 -2.655
H26 1.583 -0.435 -1.918
H27 0.553 -1.519 -0.123

SMILES: CC(=O)c1cccc(-c2ccc(F)cc2)c1